Tautomeric equilibria, computed (gas phase, 298.15 K, ±0.5 kcal/mol)

tautomer A: tautomer B; ΔH (A to B) (kcal/mol); ΔG (A to B) (kcal/mol)
- CSc1[nH]cnc1N(C)CCl: CSc1nc[nH]c1N(C)CCl; 1.9; 1.7
- C=Cc1nc(C(=C)O)cs1: C=Cc1nc(C(C)=O)cs1; -10.6; -11.3